Computed enthalpies of homolysis (gas phase, 298.15 K, some bonds left out, from a machine-learned potential, ±1.9 kJ/mol)

**COc1ccc(C2CS2)cc1**

{"bond": "C-O", "radicals_formed": "methyl radical ([CH3]) + [O]c1ccc(C2CS2)cc1", "enthalpy_of_homolysis_kj_per_mol": 271}
{"bond": "C-O", "radicals_formed": "methoxy radical (C[O]) + [c]1ccc(C2CS2)cc1", "enthalpy_of_homolysis_kj_per_mol": 427}
{"bond": "C-C", "radicals_formed": "COc1cc[c]cc1 + [CH]1CS1", "enthalpy_of_homolysis_kj_per_mol": 440}
{"bond": "C-H", "radicals_formed": "[CH2]Oc1ccc(C2CS2)cc1 + hydrogen atom ([H])", "enthalpy_of_homolysis_kj_per_mol": 409}
{"bond": "C-H", "radicals_formed": "COc1[c]cc(C2CS2)cc1 + hydrogen atom ([H])", "enthalpy_of_homolysis_kj_per_mol": 471}
{"bond": "C-H", "radicals_formed": "COc1c[c]c(C2CS2)cc1 + hydrogen atom ([H])", "enthalpy_of_homolysis_kj_per_mol": 466}
{"bond": "C-H", "radicals_formed": "COc1ccc([C]2CS2)cc1 + hydrogen atom ([H])", "enthalpy_of_homolysis_kj_per_mol": 383}
{"bond": "C-H", "radicals_formed": "COc1ccc(C2[CH]S2)cc1 + hydrogen atom ([H])", "enthalpy_of_homolysis_kj_per_mol": 412}

**CS(=O)(=O)C1CS1**

{"bond": "C-S", "radicals_formed": "methyl radical ([CH3]) + O=[S](=O)C1CS1", "enthalpy_of_homolysis_kj_per_mol": 308}
{"bond": "C-S", "radicals_formed": "C[S](=O)=O + [CH]1CS1", "enthalpy_of_homolysis_kj_per_mol": 300}
{"bond": "C-H", "radicals_formed": "[CH2]S(=O)(=O)C1CS1 + hydrogen atom ([H])", "enthalpy_of_homolysis_kj_per_mol": 438}
{"bond": "C-H", "radicals_formed": "CS(=O)(=O)[C]1CS1 + hydrogen atom ([H])", "enthalpy_of_homolysis_kj_per_mol": 423}
{"bond": "C-H", "radicals_formed": "CS(=O)(=O)C1[CH]S1 + hydrogen atom ([H])", "enthalpy_of_homolysis_kj_per_mol": 429}

**CS(=O)C1CS1**

{"bond": "C-S", "radicals_formed": "methyl radical ([CH3]) + O=[S]C1CS1", "enthalpy_of_homolysis_kj_per_mol": 232}
{"bond": "C-S", "radicals_formed": "C[S]=O + [CH]1CS1", "enthalpy_of_homolysis_kj_per_mol": 232}
{"bond": "C-H", "radicals_formed": "[CH2]S(=O)C1CS1 + hydrogen atom ([H])", "enthalpy_of_homolysis_kj_per_mol": 426}
{"bond": "C-H", "radicals_formed": "CS(=O)[C]1CS1 + hydrogen atom ([H])", "enthalpy_of_homolysis_kj_per_mol": 416}
{"bond": "C-H", "radicals_formed": "CS(=O)C1[CH]S1 + hydrogen atom ([H])", "enthalpy_of_homolysis_kj_per_mol": 426}

**CSC1CS1**

{"bond": "C-S", "radicals_formed": "methyl radical ([CH3]) + [S]C1CS1", "enthalpy_of_homolysis_kj_per_mol": 301}
{"bond": "C-S", "radicals_formed": "C[S] + [CH]1CS1", "enthalpy_of_homolysis_kj_per_mol": 314}
{"bond": "C-H", "radicals_formed": "[CH2]SC1CS1 + hydrogen atom ([H])", "enthalpy_of_homolysis_kj_per_mol": 398}
{"bond": "C-H", "radicals_formed": "CS[C]1CS1 + hydrogen atom ([H])", "enthalpy_of_homolysis_kj_per_mol": 398}
{"bond": "C-H", "radicals_formed": "CSC1[CH]S1 + hydrogen atom ([H])", "enthalpy_of_homolysis_kj_per_mol": 420}

**Clc1ccc(C2CS2)cc1**

{"bond": "C-Cl", "radicals_formed": "chlorine atom ([Cl]) + [c]1ccc(C2CS2)cc1", "enthalpy_of_homolysis_kj_per_mol": 406}
{"bond": "C-C", "radicals_formed": "Clc1cc[c]cc1 + [CH]1CS1", "enthalpy_of_homolysis_kj_per_mol": 439}
{"bond": "C-H", "radicals_formed": "Clc1[c]cc(C2CS2)cc1 + hydrogen atom ([H])", "enthalpy_of_homolysis_kj_per_mol": 479}
{"bond": "C-H", "radicals_formed": "Clc1c[c]c(C2CS2)cc1 + hydrogen atom ([H])", "enthalpy_of_homolysis_kj_per_mol": 467}
{"bond": "C-H", "radicals_formed": "Clc1ccc([C]2CS2)cc1 + hydrogen atom ([H])", "enthalpy_of_homolysis_kj_per_mol": 381}
{"bond": "C-H", "radicals_formed": "Clc1ccc(C2[CH]S2)cc1 + hydrogen atom ([H])", "enthalpy_of_homolysis_kj_per_mol": 413}

**FC(F)(F)OC1CS1**

{"bond": "C-F", "radicals_formed": "fluorine atom ([F]) + F[C](F)OC1CS1", "enthalpy_of_homolysis_kj_per_mol": 534}
{"bond": "C-O", "radicals_formed": "[O]C(F)(F)F + [CH]1CS1", "enthalpy_of_homolysis_kj_per_mol": 412}
{"bond": "C-H", "radicals_formed": "FC(F)(F)O[C]1CS1 + hydrogen atom ([H])", "enthalpy_of_homolysis_kj_per_mol": 426}
{"bond": "C-H", "radicals_formed": "FC(F)(F)OC1[CH]S1 + hydrogen atom ([H])", "enthalpy_of_homolysis_kj_per_mol": 417}

**FC1CS1**

{"bond": "C-F", "radicals_formed": "fluorine atom ([F]) + [CH]1CS1", "enthalpy_of_homolysis_kj_per_mol": 473}
{"bond": "C-H", "radicals_formed": "F[C]1CS1 + hydrogen atom ([H])", "enthalpy_of_homolysis_kj_per_mol": 430}
{"bond": "C-H", "radicals_formed": "FC1[CH]S1 + hydrogen atom ([H])", "enthalpy_of_homolysis_kj_per_mol": 418}

**Fc1ccc(C2CS2)cc1**

{"bond": "C-F", "radicals_formed": "fluorine atom ([F]) + [c]1ccc(C2CS2)cc1", "enthalpy_of_homolysis_kj_per_mol": 530}
{"bond": "C-C", "radicals_formed": "Fc1cc[c]cc1 + [CH]1CS1", "enthalpy_of_homolysis_kj_per_mol": 439}
{"bond": "C-H", "radicals_formed": "Fc1[c]cc(C2CS2)cc1 + hydrogen atom ([H])", "enthalpy_of_homolysis_kj_per_mol": 482}
{"bond": "C-H", "radicals_formed": "Fc1c[c]c(C2CS2)cc1 + hydrogen atom ([H])", "enthalpy_of_homolysis_kj_per_mol": 473}
{"bond": "C-H", "radicals_formed": "Fc1ccc([C]2CS2)cc1 + hydrogen atom ([H])", "enthalpy_of_homolysis_kj_per_mol": 384}
{"bond": "C-H", "radicals_formed": "Fc1ccc(C2[CH]S2)cc1 + hydrogen atom ([H])", "enthalpy_of_homolysis_kj_per_mol": 412}